## Computed geometry and vibrations (isolated molecules, Å, at the energy minimum)

### CP(C)[C@@H]1CN1, C4H10NP

16
CP(C)[C@@H]1CN1
C 0.619 -1.185 1.428
P -0.619 -0.070 0.656
C -1.532 -1.296 -0.361
C 0.420 0.668 -0.639
C 1.010 2.005 -0.386
N -0.087 1.862 -1.346
H 0.117 -1.850 2.130
H 1.140 -1.788 0.683
H 1.347 -0.595 1.982
H -2.122 -1.941 0.289
H -0.857 -1.913 -0.955
H -2.215 -0.774 -1.030
H 0.967 -0.009 -1.288
H 0.796 2.474 0.565
H 1.965 2.250 -0.827
H -0.951 2.161 -0.902

Frequencies (harmonic, cm-1): 71, 154, 189, 191, 207, 253, 342, 370, 664, 702, 730, 826, 840, 876, 886, 912, 962, 968, 1004, 1109, 1139, 1169, 1258, 1298, 1316, 1327, 1338, 1466, 1468, 1478, 1481, 1507, 3028, 3030, 3116, 3116, 3117, 3126, 3129, 3131, 3221, 3474
Zero-point energy: 3.719 eV
Entropy at 298.15 K (vibrations below 60 cm^-1 counted as 60): 363.5 J/(mol K)
Rotational constants (GHz): 4.803, 2.072, 1.652

### Cl[C@@H]1CN1, C2H4ClN

8
Cl[C@@H]1CN1
Cl 0.341 -1.172 1.705
C 0.033 -0.731 0.033
C 0.397 0.625 -0.403
N -1.017 0.215 -0.257
H 0.104 -1.589 -0.617
H 0.822 1.274 0.350
H 0.716 0.797 -1.420
H -1.396 0.581 0.609

Frequencies (harmonic, cm-1): 349, 362, 662, 844, 867, 946, 1022, 1110, 1141, 1176, 1243, 1300, 1335, 1508, 3139, 3208, 3238, 3529
Zero-point energy: 1.672 eV
Entropy at 298.15 K (vibrations below 60 cm^-1 counted as 60): 280.2 J/(mol K)
Rotational constants (GHz): 17.969, 4.029, 3.766

### N#C[C@@H]1CN1, C3H4N2

9
N#C[C@@H]1CN1
N 0.903 -0.753 -2.347
C 0.722 -0.593 -1.216
C 0.495 -0.359 0.190
C -0.860 0.072 0.615
N 0.253 1.020 0.641
H 1.104 -0.953 0.855
H -1.214 -0.238 1.586
H -1.608 0.172 -0.158
H 0.205 1.632 -0.166

Frequencies (harmonic, cm-1): 209, 220, 534, 555, 785, 847, 925, 964, 1029, 1121, 1147, 1197, 1259, 1300, 1398, 1515, 2292, 3144, 3198, 3244, 3522
Zero-point energy: 1.885 eV
Entropy at 298.15 K (vibrations below 60 cm^-1 counted as 60): 290.9 J/(mol K)
Rotational constants (GHz): 17.020, 3.550, 3.396

### N[C@@H]1CN1, C2H6N2

10
N[C@@H]1CN1
N 0.723 -0.000 -1.365
C 0.221 -0.432 -0.104
C -1.030 0.116 0.432
N 0.267 0.493 1.042
H 0.460 0.964 -1.525
H 1.734 -0.032 -1.367
H 0.434 -1.472 0.102
H -1.516 0.921 -0.101
H -1.693 -0.537 0.981
H 0.400 -0.022 1.904

Frequencies (harmonic, cm-1): 239, 408, 442, 792, 852, 878, 914, 962, 1040, 1095, 1145, 1146, 1276, 1290, 1322, 1462, 1528, 1668, 3130, 3165, 3220, 3504, 3516, 3589
Zero-point energy: 2.392 eV
Entropy at 298.15 K (vibrations below 60 cm^-1 counted as 60): 277.9 J/(mol K)
Rotational constants (GHz): 17.881, 6.892, 6.042

### O=C(O)[C@@H]1CN1, C3H5NO2

11
O=C(O)[C@@H]1CN1
O -0.795 -0.110 -1.626
C 0.256 -0.181 -1.039
O 1.377 -0.674 -1.591
C 0.467 0.256 0.361
C -0.577 -0.171 1.332
N -0.500 1.216 0.897
H 1.146 -0.944 -2.489
H 1.490 0.377 0.679
H -1.379 -0.783 0.944
H -0.280 -0.350 2.354
H -1.203 1.366 0.178

Frequencies (harmonic, cm-1): 93, 256, 272, 447, 612, 640, 779, 810, 866, 916, 985, 1028, 1122, 1143, 1169, 1193, 1286, 1311, 1336, 1460, 1509, 1806, 3137, 3212, 3238, 3488, 3770
Zero-point energy: 2.348 eV
Entropy at 298.15 K (vibrations below 60 cm^-1 counted as 60): 314.6 J/(mol K)
Rotational constants (GHz): 7.923, 2.834, 2.440

### O=C[C@@H]1CN1, C3H5NO

10
O=C[C@@H]1CN1
O 1.360 1.077 -0.991
C 0.379 0.424 -1.265
C -0.266 -0.495 -0.297
C -0.582 0.095 1.039
N 0.505 -0.859 0.893
H -0.087 0.495 -2.260
H -0.908 -1.263 -0.703
H -0.332 1.138 1.174
H -1.449 -0.270 1.569
H 1.380 -0.342 0.841

Frequencies (harmonic, cm-1): 155, 268, 329, 719, 815, 852, 913, 959, 1002, 1071, 1120, 1136, 1179, 1285, 1319, 1397, 1421, 1506, 1760, 2971, 3134, 3186, 3236, 3473
Zero-point energy: 2.183 eV
Entropy at 298.15 K (vibrations below 60 cm^-1 counted as 60): 294.5 J/(mol K)
Rotational constants (GHz): 12.158, 4.216, 3.971